Bonds broken and formed, calculated (isolated molecules, 298.15 K, bond dissociation enthalpies in kJ/mol, from a machine-learned potential, ±2 kJ/mol):

BCN(C)C + OO → CN(C)CBO + O: ΔH -494.4 kJ/mol
  broken: B-H in BCN(C)C 436.6, O-O in OO 209.5
  formed: B-O in CN(C)CBO 644.1, H-O in O 496.4

BCc1ccc(C)cc1 + CCl → BCC + Cc1ccc(Cl)cc1: ΔH 5.7 kJ/mol
  broken: C-C in BCc1ccc(C)cc1 398.1, C-Cl in CCl 349.7
  formed: C-C in BCC 335.3, C-Cl in Cc1ccc(Cl)cc1 406.8